Computed conformers (isolated molecules, atoms numbered as in the SMILES, hydrogens last, from a machine-learned potential, ±0.4 kJ/mol)

CC(=O)NCOc1cc(Cl)ccc1SCc1nnno1:

| conformer | shape | energy above the lowest (kJ/mol) |
| --- | --- | --- |
| 1 | C1-C2-N4-C5 178°; C2-N4-C5-O6 -114°; N4-C5-O6-C7 85°; C5-O6-C7-C8 -7°; C12-C13-S14-C15 -91° | 0.00 |
| 2 | C1-C2-N4-C5 169°; C2-N4-C5-O6 -87°; N4-C5-O6-C7 177°; C5-O6-C7-C8 -1°; C12-C13-S14-C15 97° | 0.40 |
| 3 | C1-C2-N4-C5 -175°; C2-N4-C5-O6 71°; N4-C5-O6-C7 70°; C5-O6-C7-C8 74°; C12-C13-S14-C15 131° | 8.83 |
| 4 | C1-C2-N4-C5 -175°; C2-N4-C5-O6 -80°; N4-C5-O6-C7 156°; C5-O6-C7-C8 19°; C12-C13-S14-C15 -139° | 9.73 |
| 5 | C1-C2-N4-C5 171°; C2-N4-C5-O6 -88°; N4-C5-O6-C7 -170°; C5-O6-C7-C8 -96°; C12-C13-S14-C15 -127°; hydrogen bond N4-H···N17 2.16 Å | 10.77 |

C#CCCN(C=O)CC(F)F:

| conformer | shape | energy above the lowest (kJ/mol) |
| --- | --- | --- |
| 1 | C2-C3-C4-N5 61°; C3-C4-N5-C6 -102°; C4-N5-C6-O7 180°; C4-N5-C8-C9 99°; N5-C8-C9-F10 -180° | 0.00 |
| 2 | C2-C3-C4-N5 60°; C3-C4-N5-C6 -100°; C4-N5-C6-O7 179°; C4-N5-C8-C9 -107°; N5-C8-C9-F10 68° | 1.31 |
| 3 | C2-C3-C4-N5 -178°; C3-C4-N5-C6 -102°; C4-N5-C6-O7 -179°; C4-N5-C8-C9 98°; N5-C8-C9-F10 -180° | 2.71 |
| 4 | C2-C3-C4-N5 179°; C3-C4-N5-C6 -112°; C4-N5-C6-O7 -177°; C4-N5-C8-C9 -113°; N5-C8-C9-F10 63° | 2.95 |
| 5 | C2-C3-C4-N5 -63°; C3-C4-N5-C6 -92°; C4-N5-C6-O7 -178°; C4-N5-C8-C9 97°; N5-C8-C9-F10 -180° | 3.39 |

CC(=O)OCB[SiH3]:

| conformer | shape | energy above the lowest (kJ/mol) |
| --- | --- | --- |
| 1 | C1-C2-O4-C5 178°; C2-O4-C5-B6 172°; O4-C5-B6-Si7 -4° | 0.00 |
| 2 | C1-C2-O4-C5 -179°; C2-O4-C5-B6 180°; O4-C5-B6-Si7 178° | 3.63 |

Cc1ccc(-c2ncccc2CC(=O)O)cc1:

| conformer | shape | energy above the lowest (kJ/mol) |
| --- | --- | --- |
| 1 | C4-C5-C6-N7 -49°; C10-C11-C12-C13 -82°; C11-C12-C13-O14 -7°; C12-C13-O15-H28 179° | 0.00 |
| 2 | C4-C5-C6-N7 -46°; C10-C11-C12-C13 43°; C11-C12-C13-O14 -92°; C12-C13-O15-H28 -177° | 4.59 |
| 3 | C4-C5-C6-N7 -50°; C10-C11-C12-C13 124°; C11-C12-C13-O14 146°; C12-C13-O15-H28 -179° | 5.55 |